**Reaction enthalpies from bond strengths (computed, gas phase, 298.15 K, bond dissociation enthalpies in kJ/mol, ±2 kJ/mol)**

NCC=NCC(N)=O + hydrogen peroxide, OO → hydroxylamine, NO + NC(=O)CN=CCO: ΔH -95.3 kJ/mol
  broken: N-C in NCC=NCC(N)=O 311.6, O-O in hydrogen peroxide, OO 209.5
  formed: N-O in hydroxylamine, NO 265.9, C-O in NC(=O)CN=CCO 350.5